Reaction enthalpies from bond strengths (calculated, isolated molecules, 298.15 K, bond dissociation enthalpies in kcal/mol, from a machine-learned potential, ±0.6 kcal/mol)

CC(=O)OCC=CCc1ccccc1 + O → CO + O=COCC=CCc1ccccc1
Broken: C-C in CC(=O)OCC=CCc1ccccc1 93.7, O-H in O 118.6
Formed: C-O in CO 91.8, C-H in O=COCC=CCc1ccccc1 98.7
ΔH = 212.3 - 190.5 = 21.8 kcal/mol

C=CC(=O)CC(=O)SC + Cl → CSC(=O)Cl + C=CC(C)=O
Broken: C-C in C=CC(=O)CC(=O)SC 75.9, Cl-H in Cl 103.0
Formed: C-Cl in CSC(=O)Cl 79.0, C-H in C=CC(C)=O 96.8
ΔH = 178.9 - 175.8 = 3.1 kcal/mol